Conformers of c1cc2[nH]c(OC[C@]34CCCC[C@]35CCCC[C@@H]5CS4)nc2nn1 (computed, gas phase, atoms numbered as in the SMILES, hydrogens last, from a machine-learned potential, ±0.4 kJ/mol):

| conformer | shape | relative energy (kJ/mol) |
| --- | --- | --- |
| 1 | N4-C5-O6-C7 -177°; C5-O6-C7-C8 109°; O6-C7-C8-C9 -61°; C7 on C8 axial; S20 on C8 equatorial; C14 on C13 equatorial; C18 on C13 axial; C12 on C13 axial; C8 on C13 equatorial; C19 on C18 axial | 0.0 |
| 2 | N4-C5-O6-C7 -179°; C5-O6-C7-C8 -179°; O6-C7-C8-C9 65°; C7 on C8 axial; S20 on C8 equatorial; C14 on C13 equatorial; C18 on C13 axial; C12 on C13 axial; C8 on C13 equatorial; C19 on C18 axial | 7.0 |
| 3 | N4-C5-O6-C7 176°; C5-O6-C7-C8 153°; O6-C7-C8-C9 62°; C7 on C8 axial; S20 on C8 equatorial; C14 on C13 equatorial; C18 on C13 axial; C12 on C13 axial; C8 on C13 equatorial; C19 on C18 axial | 7.8 |
| 4 | N4-C5-O6-C7 179°; C5-O6-C7-C8 126°; O6-C7-C8-C9 54°; C7 on C8 axial; S20 on C8 equatorial; C14 on C13 equatorial; C18 on C13 axial; C12 on C13 axial; C8 on C13 equatorial; C19 on C18 axial | 8.0 |